Conformers (calculated, gas phase, atoms numbered as in the SMILES, hydrogens last, ±0.1 kcal/mol)

C[Si](C)(C)[C@](N)(C#N)Cc1ccncc1

conformer,shape,energy above the lowest (kcal/mol)
1,C1-Si2-C5-N6 -64°; Si2-C5-N6-H25 -61°; Si2-C5-C9-C10 -177°; C5-C9-C10-C11 -83°,0.00
2,C1-Si2-C5-N6 50°; Si2-C5-N6-H25 -180°; Si2-C5-C9-C10 56°; C5-C9-C10-C11 -111°,1.13
3,C1-Si2-C5-N6 64°; Si2-C5-N6-H25 65°; Si2-C5-C9-C10 -176°; C5-C9-C10-C11 -82°,1.73
4,C1-Si2-C5-N6 -51°; Si2-C5-N6-H25 68°; Si2-C5-C9-C10 -62°; C5-C9-C10-C11 104°,3.13

C#CCc1cccnc1NC(C)=O

conformer,shape,energy above the lowest (kcal/mol)
1,C2-C3-C4-C5 -22°; N8-C9-N10-C11 -123°; C9-N10-C11-C12 167°,0.00
2,C2-C3-C4-C5 -123°; N8-C9-N10-C11 -130°; C9-N10-C11-C12 173°,0.94
3,C2-C3-C4-C5 -116°; N8-C9-N10-C11 -19°; C9-N10-C11-C12 -13°,1.03
4,C2-C3-C4-C5 0°; N8-C9-N10-C11 0°; C9-N10-C11-C12 0°,1.68